# Reaction enthalpies from bond strengths (computed, isolated molecules, 298.15 K, bond dissociation enthalpies in kJ/mol, from a machine-learned potential, ±3 kJ/mol)

O=[N+]([O-])c1ccc(-c2ccccc2)nc1 + chlorine (ClCl) → hydrogen chloride (Cl) + O=[N+]([O-])c1cnc(-c2ccccc2)cc1Cl
Broken: H-C in O=[N+]([O-])c1ccc(-c2ccccc2)nc1 481.9, Cl-Cl in chlorine (ClCl) 242.0
Formed: H-Cl in hydrogen chloride (Cl) 431.1, C-Cl in O=[N+]([O-])c1cnc(-c2ccccc2)cc1Cl 387.6
ΔH = 723.9 - 818.7 = -94.8 kJ/mol

O=[N+]([O-])c1ccc([N+](=O)[O-])nc1 + chloromethane (CCl) → Cc1cc([N+](=O)[O-])cnc1[N+](=O)[O-] + hydrogen chloride (Cl)
Broken: C-H in O=[N+]([O-])c1ccc([N+](=O)[O-])nc1 485.4, C-Cl in chloromethane (CCl) 349.7
Formed: C-C in Cc1cc([N+](=O)[O-])cnc1[N+](=O)[O-] 446.6, H-Cl in hydrogen chloride (Cl) 431.1
ΔH = 835.1 - 877.7 = -42.6 kJ/mol